**Isomers of C16H13F3N2O2 (computed, isolated molecules, 298.15 K, ±4 kJ/mol)**

isomer: ΔH relative to the lowest isomer listed (kJ/mol)
Nc1ccc2c[nH]cc2c1COc1ccc(OC(F)(F)F)cc1: 0.0
FC(F)(F)Oc1cn[nH]c1CCOc1ccc2ccccc2c1: 14.4
COc1cccc2c1C[C@H](C(=O)c1ncncc1C(F)(F)F)C2: 16.9
FC(F)(F)Oc1ccccc1/C=N/[C@H]1OCCc2cccnc21: 21.4